# Tautomers (calculated, isolated molecules, 298.15 K, ±3 kJ/mol)

| tautomer A | tautomer B | ΔH (A to B) (kJ/mol) | ΔG (A to B) (kJ/mol) |
| --- | --- | --- | --- |
| CC(=O)Nc1ccc2cccc([N+](=O)[O-])c2c1 | CC(O)=Nc1ccc2cccc([N+](=O)[O-])c2c1 | 39 | 42 |
| CC(=O)Nc1ccc2cccc([N+](=O)[O-])c2c1 | C=C(O)Nc1ccc2cccc([N+](=O)[O-])c2c1 | 99 | 102 |